Enthalpies of homolysis, calculated (gas phase, 298.15 K, machine-learned potential, ±1.9 kJ/mol)

**CC(C)CS(C)(=O)=O**

{"bond": "C-H", "radicals_formed": "[CH2]S(=O)(=O)CC(C)C + [H]", "enthalpy_of_homolysis_kj_per_mol": 437.6}
{"bond": "C-H", "radicals_formed": "[CH2]C(C)CS(C)(=O)=O + [H]", "enthalpy_of_homolysis_kj_per_mol": 427.1}
{"bond": "C-H", "radicals_formed": "CC(C)[CH]S(C)(=O)=O + [H]", "enthalpy_of_homolysis_kj_per_mol": 419.2}
{"bond": "C-H", "radicals_formed": "C[C](C)CS(C)(=O)=O + [H]", "enthalpy_of_homolysis_kj_per_mol": 395.5}
{"bond": "C-C", "radicals_formed": "C[CH]C + [CH2]S(C)(=O)=O", "enthalpy_of_homolysis_kj_per_mol": 379.6}
{"bond": "C-C", "radicals_formed": "[CH3] + C[CH]CS(C)(=O)=O", "enthalpy_of_homolysis_kj_per_mol": 360.4}
{"bond": "C-S", "radicals_formed": "[CH2]C(C)C + C[S](=O)=O", "enthalpy_of_homolysis_kj_per_mol": 300.8}
{"bond": "C-S", "radicals_formed": "CC(C)C[S](=O)=O + [CH3]", "enthalpy_of_homolysis_kj_per_mol": 295.8}

**O=[N+]([O-])c1cncs1**

{"bond": "C-H", "radicals_formed": "O=[N+]([O-])c1[c]ncs1 + [H]", "enthalpy_of_homolysis_kj_per_mol": 488.0}
{"bond": "C-H", "radicals_formed": "O=[N+]([O-])c1cn[c]s1 + [H]", "enthalpy_of_homolysis_kj_per_mol": 466.9}
{"bond": "C-N", "radicals_formed": "O=[N+][O-] + [c]1cncs1", "enthalpy_of_homolysis_kj_per_mol": 303.6}

**C#Cc1cccc(N)n1**

{"bond": "C-C", "radicals_formed": "[C]#C + Nc1ccc[c]n1", "enthalpy_of_homolysis_kj_per_mol": 558.4}
{"bond": "C-H", "radicals_formed": "[C]#Cc1cccc(N)n1 + [H]", "enthalpy_of_homolysis_kj_per_mol": 550.4}
{"bond": "C-H", "radicals_formed": "C#Cc1[c]ccc(N)n1 + [H]", "enthalpy_of_homolysis_kj_per_mol": 482.0}
{"bond": "C-H", "radicals_formed": "C#Cc1cc[c]c(N)n1 + [H]", "enthalpy_of_homolysis_kj_per_mol": 473.9}
{"bond": "C-H", "radicals_formed": "C#Cc1c[c]cc(N)n1 + [H]", "enthalpy_of_homolysis_kj_per_mol": 470.2}
{"bond": "C-N", "radicals_formed": "C#Cc1ccc[c]n1 + [NH2]", "enthalpy_of_homolysis_kj_per_mol": 440.7}
{"bond": "N-H", "radicals_formed": "C#Cc1cccc([NH])n1 + [H]", "enthalpy_of_homolysis_kj_per_mol": 400.3}